Reaction energies (calculated, gas phase, 298.15 K, from a machine-learned potential, ±3 kJ/mol)

reaction	type	ΔH (kJ/mol)
Sc1cccc(Br)n1 + O[N+](=O)[O-] → O=[N+]([O-])c1ccc(Br)nc1S + O	nitration of the aromatic ring with nitric acid	-108.7
Sc1cccc(Br)n1 + ClCl → Sc1cc(Cl)cc(Br)n1 + Cl	chlorination of the aromatic ring	-118.8
CC(=O)CN1CCN=N1 + ClCl → CC(=O)CN1CC(Cl)N=N1 + Cl	chlorination of a saturated carbon	-120.2
CC(=O)CN1CCN=N1 + C#N → CC(O)(C#N)CN1CCN=N1	addition of hydrogen cyanide to the carbonyl group	-57.2